Distorted molecules, calculated positions (Å), displacements from the relaxed shape (Å), forces (eV/Å, ±0.009) and work on the way back, half of force times distance (eV). Atoms in the order of the SMILES, hydrogens last

COC[C@H](O)[C@H](O)CC(C)C:

atom x y z dx dy dz Fx Fy Fz work
C1 -0.449 -2.658 -3.479 0.000 0.000 0.000 -0.004 0.000 -0.029 0.000
O2 -0.230 -2.695 -2.087 0.000 0.000 0.000 -0.002 0.015 0.020 0.000
C3 -0.286 -1.403 -1.509 0.000 0.000 0.000 0.012 -0.034 0.014 0.000
C4 -0.183 -1.598 -0.011 0.000 0.000 0.000 0.003 0.006 -0.018 0.000
O5 -1.160 -2.539 0.414 0.000 0.000 0.000 0.002 -0.010 0.001 0.000
C6 -0.453 -0.336 0.796 0.000 0.000 0.000 0.010 0.018 0.013 0.000
O7 -1.790 0.096 0.601 0.000 0.000 0.000 -0.030 -0.014 0.000 0.000
C8 0.468 0.813 0.442 0.000 0.000 0.000 -0.020 -0.028 -0.029 0.000
C9 0.283 2.060 1.306 0.000 0.000 0.000 0.499 -0.138 0.055 0.000
C10 1.186 3.174 0.791 0.000 0.000 0.000 3.218 -0.990 0.330 0.000
C11 0.567 1.787 2.779 0.000 0.000 0.000 -0.032 -0.016 0.009 0.000
H12 -1.436 -2.247 -3.710 0.000 0.000 0.000 0.019 -0.003 0.003 0.000
H13 -0.389 -3.679 -3.845 0.000 0.000 0.000 -0.003 0.008 0.003 0.000
H14 0.311 -2.052 -3.980 0.000 0.000 0.000 -0.008 -0.003 0.007 0.000
H15 0.540 -0.789 -1.880 0.000 0.000 0.000 0.003 0.003 -0.003 0.000
H16 -1.233 -0.915 -1.761 0.000 0.000 0.000 -0.019 0.008 -0.002 0.000
H17 0.820 -1.967 0.232 0.000 0.000 0.000 -0.001 0.001 -0.002 0.000
H18 -1.166 -3.238 -0.247 0.000 0.000 0.000 -0.004 0.009 0.000 0.000
H19 -0.309 -0.614 1.846 0.000 0.000 0.000 -0.002 -0.001 0.003 0.000
H20 -2.339 -0.686 0.717 0.000 0.000 0.000 0.012 0.020 -0.005 0.000
H21 0.299 1.089 -0.602 0.000 0.000 0.000 0.003 -0.011 0.004 0.000
H22 1.506 0.471 0.523 0.000 0.000 0.000 -0.005 0.027 0.015 0.000
H23 -0.756 2.377 1.207 0.000 0.000 0.000 -0.023 0.104 -0.046 0.000
H24 2.551 2.799 0.903 0.315 -0.086 0.026 -4.208 1.176 -0.354 0.718
H25 0.984 3.396 -0.257 0.000 0.000 0.000 0.295 -0.093 -0.011 0.000
H26 1.045 4.090 1.365 0.000 0.000 0.000 0.302 -0.077 0.045 0.000
H27 0.494 2.707 3.358 0.000 0.000 0.000 -0.001 0.007 0.006 0.000
H28 1.577 1.391 2.908 0.000 0.000 0.000 -0.005 0.013 -0.028 0.000
H29 -0.135 1.072 3.204 0.000 0.000 0.000 -0.012 0.005 0.001 0.000

Sum of the work: 0.718 eV. Energy above the relaxed shape: 0.975 eV

FC(F)(F)NC(=S)NC1CC1:

atom x y z dx dy dz Fx Fy Fz work
F1 -1.930 3.163 1.422 0.063 0.017 -0.063 -3.424 3.266 1.376 0.123
C2 -1.183 2.297 0.954 -0.015 0.045 -0.003 2.537 -3.269 -0.065 0.092
F3 0.016 2.500 1.596 -0.038 0.051 0.119 0.259 -0.428 -1.081 0.080
F4 -1.019 2.523 -0.358 0.037 0.005 -0.008 0.430 -0.179 0.188 -0.007
N5 -1.670 0.998 1.291 -0.017 0.031 0.050 1.745 -1.435 -1.360 0.071
C6 -1.113 -0.257 0.659 0.024 -0.057 -0.011 -0.278 2.847 0.813 0.089
S7 -2.126 -1.478 0.388 0.006 0.006 -0.003 -0.451 -0.795 -0.134 0.004
N8 0.227 -0.236 0.379 0.046 -0.060 -0.037 -3.404 6.583 3.652 0.343
C9 0.821 -1.277 -0.095 -0.046 0.025 0.044 5.002 -5.587 -5.033 0.296
C10 0.823 -1.488 -1.641 0.022 0.021 -0.023 -0.392 2.790 1.031 -0.013
C11 2.126 -1.001 -1.046 0.057 0.005 -0.066 -3.736 -0.173 1.317 0.150
H12 -2.675 0.965 1.356 -0.020 0.040 0.010 0.012 -0.190 -0.168 0.005
H13 0.755 0.590 0.755 0.018 0.018 -0.039 -0.702 -1.344 -0.503 0.009
H14 0.864 -2.232 0.442 -0.011 -0.052 -0.049 -0.119 0.570 0.119 0.017
H15 0.178 -0.779 -2.228 -0.032 0.021 -0.054 0.879 -0.763 0.716 0.041
H16 0.814 -2.463 -1.969 0.046 0.063 0.004 -0.155 -1.951 -0.661 0.066
H17 2.880 -1.717 -0.910 -0.030 -0.040 -0.010 1.094 -0.366 0.004 0.009
H18 2.283 0.050 -1.094 -0.038 0.018 0.042 0.703 0.425 -0.211 0.014

Sum of the work: 1.390 eV. Energy above the relaxed shape: 1.365 eV

C=C[C@H](OC/C=C\[C@@H]1CO1)OC(F)(F)F:

atom x y z dx dy dz Fx Fy Fz work
C1 -2.938 1.465 -1.832 -0.095 0.036 0.073 3.169 9.224 -3.541 0.114
C2 -3.064 0.396 -1.275 -0.253 0.088 -0.084 3.683 -9.194 4.808 1.072
C3 -1.376 -0.113 -0.621 0.227 0.007 -0.186 -16.439 -4.961 2.721 2.136
O4 -1.228 -1.354 -0.732 0.084 0.065 0.041 -0.824 -3.220 -2.797 0.197
C5 0.030 -1.901 -0.416 0.056 -0.030 -0.087 -1.112 11.796 6.058 0.472
C6 1.011 -1.252 -1.096 -0.058 -0.022 0.025 8.932 4.530 -3.864 0.357
C7 2.329 -0.583 -0.471 0.165 0.055 0.167 -7.524 -3.905 -10.620 1.615
C8 2.576 -0.477 0.802 0.044 0.005 0.021 -0.503 -0.334 8.680 -0.079
C9 3.369 0.622 1.278 0.047 -0.052 0.071 -0.355 6.743 -2.797 0.283
O10 3.994 -0.510 1.176 0.057 0.092 0.123 1.948 -3.593 -0.305 0.129
O11 -2.055 -0.195 0.995 -0.150 -0.089 -0.002 4.664 4.126 -0.035 0.533
C12 -1.334 0.911 1.715 0.060 0.001 0.021 -7.379 -3.088 -1.934 0.243
F13 -1.774 0.757 2.915 0.047 -0.070 -0.026 -0.260 0.266 2.655 0.050
F14 -1.854 2.075 1.262 -0.116 -0.032 0.054 1.247 0.083 -0.168 0.078
F15 -0.079 0.905 1.739 -0.031 0.015 0.023 3.212 0.201 -0.872 0.058
H16 -3.712 1.842 -2.434 0.015 0.122 0.018 -0.940 1.053 -0.490 -0.053
H17 -1.923 2.174 -1.714 0.062 0.089 0.242 -2.874 -2.050 -0.640 0.258
H18 -3.893 -0.367 -1.159 -0.232 -0.008 -0.034 1.440 1.087 -0.232 0.167
H19 -0.641 0.398 -0.604 0.115 -0.153 -0.002 9.085 7.470 -0.052 0.049
H20 0.089 -1.813 0.639 0.016 -0.113 -0.103 0.502 -0.160 1.208 0.049
H21 -0.082 -2.720 -0.654 -0.037 0.224 -0.150 -1.497 -14.756 -4.003 1.325
H22 0.849 -1.264 -2.412 -0.087 0.011 -0.216 0.869 0.258 4.245 0.495
H23 2.974 -0.257 -1.286 0.082 -0.023 0.047 0.158 0.177 0.666 -0.020
H24 1.890 -0.798 1.670 -0.016 0.158 0.146 0.989 -0.237 -1.918 0.167
H25 3.237 1.033 2.259 0.005 0.009 0.032 -0.187 0.391 0.318 -0.006
H26 3.532 1.459 0.328 -0.078 0.046 -0.141 -0.003 -1.907 2.911 0.249

Sum of the work: 9.937 eV. Energy above the relaxed shape: 10.610 eV

C=C(C)[C@H](C)CC=O:

atom x y z dx dy dz Fx Fy Fz work
C1 -1.857 -1.018 -0.529 -0.009 0.011 -0.004 -0.208 -0.375 0.156 0.001
C2 -0.648 -0.757 -0.011 -0.007 -0.008 0.016 -0.914 0.643 -2.277 0.018
C3 -0.165 -1.398 1.186 -0.027 -0.004 -0.045 2.095 0.348 2.636 0.088
C4 0.252 0.198 -0.752 -0.008 -0.056 -0.040 0.070 2.264 1.197 0.088
C5 1.528 -0.421 -1.238 -0.001 -0.027 0.024 0.819 1.400 -1.310 0.035
C6 0.638 1.420 0.193 0.010 0.013 -0.041 -0.932 -1.390 1.580 0.046
C7 -0.597 2.029 0.842 0.002 -0.022 0.029 -0.496 0.848 -3.271 0.057
O8 -0.817 2.187 1.998 -0.009 0.007 0.002 0.079 -0.187 1.356 0.000
H9 -2.491 -1.766 -0.061 0.011 -0.023 -0.017 -0.009 0.209 -0.011 0.002
H10 -2.246 -0.556 -1.435 -0.036 -0.007 -0.011 0.282 -0.013 0.232 0.006
H11 0.026 -0.635 2.026 0.006 0.016 0.012 -0.212 -0.862 -1.182 0.015
H12 -0.872 -2.083 1.610 -0.020 0.043 0.009 -0.341 -0.498 0.002 0.007
H13 0.827 -1.914 1.056 0.013 -0.014 -0.010 -0.974 0.378 -0.002 0.009
H14 -0.277 0.721 -1.579 0.025 0.049 -0.028 0.081 -0.855 0.289 0.024
H15 2.150 -0.801 -0.452 0.003 -0.011 0.005 0.253 -0.146 0.437 -0.002
H16 1.316 -1.196 -1.933 0.033 0.017 0.004 -0.164 -0.932 -0.531 0.012
H17 2.124 0.339 -1.832 0.001 0.002 -0.023 -0.544 -0.735 0.822 0.010
H18 1.218 1.130 1.078 -0.045 0.064 0.026 0.381 -0.282 -0.491 0.024
H19 1.180 2.152 -0.364 0.003 -0.012 -0.033 0.269 0.627 -0.436 -0.004
H20 -1.344 2.419 0.055 -0.003 0.012 -0.019 0.463 -0.439 0.803 0.011

Sum of the work: 0.447 eV. Energy above the relaxed shape: 0.454 eV

C=C/C=C(\C=O)C(C)C:

atom x y z dx dy dz Fx Fy Fz work
C1 3.003 -1.492 1.080 0.008 0.009 -0.006 1.003 -0.394 1.491 0.002
C2 2.131 -1.284 0.118 0.028 0.003 0.008 -0.887 -0.147 -1.718 0.020
C3 1.003 -0.399 0.280 0.011 -0.033 -0.003 -0.850 1.627 0.935 0.033
C4 0.024 -0.030 -0.597 -0.004 0.014 0.012 0.246 -1.145 -0.442 0.011
C5 0.001 -0.654 -1.985 -0.027 -0.022 -0.023 1.282 0.700 2.948 0.059
O6 -0.802 -0.354 -2.800 -0.020 -0.018 0.017 -1.548 0.314 -1.851 0.003
C7 -1.137 0.894 -0.287 -0.037 -0.018 0.022 1.620 1.221 -0.405 0.045
C8 -0.825 1.864 0.890 0.009 0.043 0.007 0.224 -1.478 -1.518 0.036
C9 -2.421 0.126 -0.100 -0.016 -0.011 0.008 -0.505 0.836 -0.006 0.001
H10 3.818 -2.207 0.975 -0.001 -0.021 0.021 -0.167 0.306 -0.024 0.003
H11 2.897 -0.998 2.056 -0.018 -0.009 0.021 0.066 -0.211 -0.497 0.005
H12 2.235 -1.789 -0.849 0.017 0.029 -0.024 0.125 0.088 0.499 0.004
H13 0.973 0.126 1.274 0.011 0.015 0.018 0.065 -0.666 -0.909 0.013
H14 0.814 -1.345 -2.165 -0.001 0.019 0.025 0.309 -0.541 -0.411 0.010
H15 -1.218 1.529 -1.181 0.004 -0.002 0.020 -0.190 -0.192 0.049 0.000
H16 -1.641 2.509 0.996 0.001 -0.036 0.017 -1.081 1.264 0.127 0.022
H17 0.109 2.392 0.783 0.007 0.024 0.010 0.157 0.249 -0.283 -0.002
H18 -0.771 1.297 1.768 0.022 0.041 -0.047 0.126 -0.793 1.522 0.051
H19 -2.643 -0.498 -0.969 -0.011 -0.015 0.004 -0.007 0.086 0.208 0.000
H20 -3.239 0.873 0.042 -0.005 0.045 -0.002 0.415 -0.811 0.001 0.019
H21 -2.288 -0.479 0.785 0.041 0.025 0.013 -0.399 -0.315 0.281 0.010

Sum of the work: 0.345 eV. Energy above the relaxed shape: 0.346 eV